Calculated reaction enthalpies from bond strengths (isolated molecules, 298.15 K, bond dissociation enthalpies in kJ/mol, from a machine-learned potential, ±2 kJ/mol)

CC(C)(C)COC(=O)Cc1ccccc1 + S (hydrogen sulfide) → O=C(S)Cc1ccccc1 + CC(C)(C)CO: ΔH 53 kJ/mol
  broken: C-O in CC(C)(C)COC(=O)Cc1ccccc1 420, S-H in S (hydrogen sulfide) 380
  formed: C-S in O=C(S)Cc1ccccc1 312, O-H in CC(C)(C)CO 435

CC(C)CC(=O)OCC(=O)O + Br (hydrogen bromide) → CBr (bromomethane) + CCCC(=O)OCC(=O)O: ΔH 28 kJ/mol
  broken: C-C in CC(C)CC(=O)OCC(=O)O 374, Br-H in Br (hydrogen bromide) 365
  formed: C-Br in CBr (bromomethane) 294, C-H in CCCC(=O)OCC(=O)O 417

CC(C)CC(=O)OCC(C)(C)C + O (water) → CC(O)CC(=O)OCC(C)(C)C + C (methane): ΔH 19 kJ/mol
  broken: C-C in CC(C)CC(=O)OCC(C)(C)C 373, O-H in O (water) 496
  formed: C-O in CC(O)CC(=O)OCC(C)(C)C 412, C-H in C (methane) 438